Calculated conformers of CP(C)/C=C/C=C/C=C\C#N (isolated molecules, atoms numbered as in the SMILES, hydrogens last, from a machine-learned potential, ±0.4 kJ/mol)

conformer: shape | ΔE (kJ/mol)
1: C1-P2-C4-C5 129°; C4-C5-C6-C7 180°; C6-C7-C8-C9 -180° | 0.0
2: C1-P2-C4-C5 50°; C4-C5-C6-C7 -180°; C6-C7-C8-C9 -180° | 11.2
3: C1-P2-C4-C5 129°; C4-C5-C6-C7 25°; C6-C7-C8-C9 180° | 11.4
4: C1-P2-C4-C5 128°; C4-C5-C6-C7 0°; C6-C7-C8-C9 -180° | 11.8
5: C1-P2-C4-C5 131°; C4-C5-C6-C7 -180°; C6-C7-C8-C9 4° | 13.0